# Computed conformers of CC(C)C[C@H](CCl)N=O (isolated molecules, atoms numbered as in the SMILES, hydrogens last, ±0.1 kcal/mol)

conformer,shape,relative energy (kcal/mol)
1,C1-C2-C4-C5 -178°; C2-C4-C5-C6 180°; C4-C5-C6-Cl7 176°; C4-C5-N8-O9 -112°,0.00
2,C1-C2-C4-C5 -56°; C2-C4-C5-C6 -60°; C4-C5-C6-Cl7 179°; C4-C5-N8-O9 -99°,0.47
3,C1-C2-C4-C5 -176°; C2-C4-C5-C6 180°; C4-C5-C6-Cl7 67°; C4-C5-N8-O9 -116°,0.51
4,C1-C2-C4-C5 -60°; C2-C4-C5-C6 -55°; C4-C5-C6-Cl7 -49°; C4-C5-N8-O9 -85°,1.14
5,C1-C2-C4-C5 -167°; C2-C4-C5-C6 -160°; C4-C5-C6-Cl7 -56°; C4-C5-N8-O9 2°,1.17